Dissociation curves, calculated (isolated molecules, molecules kept rigid in the shapes that they have in contact, zero with the same shapes far apart, from a machine-learned potential, ±0.1 kcal/mol)

C1CO1 and C1CO1, O···C:

| distance (Å) | interaction energy (kcal/mol) |
| --- | --- |
| 2.80 | -1.7 |
| 3.00 | -4.3 |
| 3.20 | -4.9 |
| 3.40 | -4.6 |
| 3.60 | -4.0 |
| 3.90 | -3.0 |
| 4.20 | -2.3 |
| 4.70 | -1.4 |
| 5.20 | -0.9 |
| 6.20 | -0.4 |
| 7.20 | -0.2 |
| 9.20 | -0.1 |

CC(=O)C[SiH3] and O, O···H:

| distance (Å) | interaction energy (kcal/mol) |
| --- | --- |
| 1.51 | -2.8 |
| 1.71 | -6.9 |
| 1.91 | -7.8 |
| 2.11 | -7.3 |
| 2.31 | -6.4 |
| 2.61 | -4.9 |
| 2.91 | -3.6 |
| 3.41 | -2.2 |
| 3.91 | -1.4 |
| 4.91 | -0.6 |
| 5.91 | -0.3 |
| 7.91 | -0.1 |

CC/C=C/S and Cl, S···H:

| distance (Å) | interaction energy (kcal/mol) |
| --- | --- |
| 2.02 | -2.1 |
| 2.22 | -4.0 |
| 2.42 | -4.5 |
| 2.62 | -4.2 |
| 2.82 | -3.7 |
| 3.12 | -2.9 |
| 3.42 | -2.2 |
| 3.92 | -1.4 |
| 4.42 | -0.9 |
| 5.42 | -0.4 |
| 6.42 | -0.2 |
| 8.42 | -0.1 |

O/N=C/CS and C1CCOC1, S···O:

| distance (Å) | interaction energy (kcal/mol) |
| --- | --- |
| 2.96 | -2.9 |
| 3.16 | -5.7 |
| 3.36 | -6.3 |
| 3.56 | -6.0 |
| 3.76 | -5.2 |
| 4.06 | -4.0 |
| 4.36 | -2.9 |
| 4.86 | -1.6 |
| 5.36 | -0.9 |
| 6.36 | -0.3 |
| 7.36 | -0.1 |
| 9.36 | 0.0 |

NC(N)=[NH2+] and O=CC=O, H···O:

| distance (Å) | interaction energy (kcal/mol) |
| --- | --- |
| 1.50 | -11.6 |
| 1.70 | -19.9 |
| 1.90 | -21.7 |
| 2.10 | -20.8 |
| 2.30 | -18.9 |
| 2.60 | -15.9 |
| 2.90 | -13.3 |
| 3.40 | -10.1 |
| 3.90 | -8.0 |
| 4.90 | -5.4 |
| 5.90 | -3.9 |
| 7.90 | -2.4 |

C=CS and CC=O, S···O:

| distance (Å) | interaction energy (kcal/mol) |
| --- | --- |
| 3.08 | -2.4 |
| 3.28 | -4.0 |
| 3.48 | -4.4 |
| 3.68 | -4.1 |
| 3.88 | -3.7 |
| 4.18 | -2.9 |
| 4.48 | -2.3 |
| 4.98 | -1.4 |
| 5.48 | -0.9 |
| 6.48 | -0.4 |
| 7.48 | -0.2 |
| 9.48 | -0.1 |